# Conformers (calculated, isolated molecules, atoms numbered as in the SMILES, hydrogens last, ±0.1 kcal/mol)

## C=C[C@@H](O)OC(=O)CCN

conformer	shape	ΔE (kcal/mol)
1	C1-C2-C3-O4 127°; C2-C3-O4-H15 -173°; C2-C3-O5-C6 176°; C3-O5-C6-O7 2°; O5-C6-C8-C9 176°; hydrogen bond O4-H···O7 2.14 Å	0.00
2	C1-C2-C3-O4 127°; C2-C3-O4-H15 -172°; C2-C3-O5-C6 176°; C3-O5-C6-O7 1°; O5-C6-C8-C9 174°; hydrogen bond O4-H···O7 2.15 Å	0.71
3	C1-C2-C3-O4 126°; C2-C3-O4-H15 -173°; C2-C3-O5-C6 176°; C3-O5-C6-O7 1°; O5-C6-C8-C9 167°; hydrogen bond O4-H···O7 2.14 Å	1.68
4	C1-C2-C3-O4 8°; C2-C3-O4-H15 -171°; C2-C3-O5-C6 175°; C3-O5-C6-O7 0°; O5-C6-C8-C9 -87°; hydrogen bond O4-H···O7 2.14 Å	1.87

## C=C[C@@H](O)OC(=O)CN

conformer	shape	ΔE (kcal/mol)
1	C1-C2-C3-O4 9°; C2-C3-O4-H14 -170°; C2-C3-O5-C6 174°; C3-O5-C6-O7 1°; O5-C6-C8-N9 179°; hydrogen bond O4-H···O7 2.16 Å	0.00
2	C1-C2-C3-O4 10°; C2-C3-O4-H14 -170°; C2-C3-O5-C6 174°; C3-O5-C6-O7 0°; O5-C6-C8-N9 160°; hydrogen bond O4-H···O7 2.17 Å	1.19
3	C1-C2-C3-O4 9°; C2-C3-O4-H14 -171°; C2-C3-O5-C6 173°; C3-O5-C6-O7 2°; O5-C6-C8-N9 -26°; hydrogen bond O4-H···O7 2.15 Å	1.42
4	C1-C2-C3-O4 -130°; C2-C3-O4-H14 -168°; C2-C3-O5-C6 175°; C3-O5-C6-O7 1°; O5-C6-C8-N9 162°; hydrogen bond O4-H···O7 2.17 Å	1.78
5	C1-C2-C3-O4 9°; C2-C3-O4-H14 -171°; C2-C3-O5-C6 173°; C3-O5-C6-O7 3°; O5-C6-C8-N9 35°; hydrogen bond O4-H···O7 2.15 Å	2.11

## C=C[C@@H](O)OC(=O)Cc1ccc([N+](=O)[O-])cc1

conformer	shape	ΔE (kcal/mol)
1	C1-C2-C3-O4 10°; C2-C3-O4-H22 -170°; C2-C3-O5-C6 172°; C3-O5-C6-O7 4°; O5-C6-C8-C9 75°; hydrogen bond O4-H···O7 2.18 Å	0.00
2	C1-C2-C3-O4 10°; C2-C3-O4-H22 -170°; C2-C3-O5-C6 173°; C3-O5-C6-O7 3°; O5-C6-C8-C9 85°; hydrogen bond O4-H···O7 2.16 Å	0.03
3	C1-C2-C3-O4 129°; C2-C3-O4-H22 -172°; C2-C3-O5-C6 174°; C3-O5-C6-O7 4°; O5-C6-C8-C9 76°; hydrogen bond O4-H···O7 2.18 Å	0.23
4	C1-C2-C3-O4 8°; C2-C3-O4-H22 -170°; C2-C3-O5-C6 174°; C3-O5-C6-O7 2°; O5-C6-C8-C9 -166°; hydrogen bond O4-H···O7 2.15 Å	0.50
5	C1-C2-C3-O4 -136°; C2-C3-O4-H22 -168°; C2-C3-O5-C6 172°; C3-O5-C6-O7 3°; O5-C6-C8-C9 54°; hydrogen bond O4-H···O7 2.21 Å	0.65

## C=C[C@@H](OC(=O)CBr)B(O)O

conformer	shape	ΔE (kcal/mol)
1	C1-C2-C3-O4 -6°; C2-C3-O4-C5 -167°; C3-O4-C5-O6 5°; O4-C5-C7-Br8 75°; C2-C3-B9-O10 73°	0.00
2	C1-C2-C3-O4 131°; C2-C3-O4-C5 -172°; C3-O4-C5-O6 4°; O4-C5-C7-Br8 76°; C2-C3-B9-O10 -96°	0.84
3	C1-C2-C3-O4 127°; C2-C3-O4-C5 170°; C3-O4-C5-O6 2°; O4-C5-C7-Br8 82°; C2-C3-B9-O10 -73°	2.30
4	C1-C2-C3-O4 141°; C2-C3-O4-C5 -159°; C3-O4-C5-O6 -8°; O4-C5-C7-Br8 -82°; C2-C3-B9-O10 -171°; hydrogen bond O10-H···O6 1.93 Å	2.72
5	C1-C2-C3-O4 1°; C2-C3-O4-C5 87°; C3-O4-C5-O6 3°; O4-C5-C7-Br8 81°; C2-C3-B9-O10 -177°	4.37

## C=C[C@@H](OC(=O)CBr)Oc1ccccc1

conformer	shape	ΔE (kcal/mol)
1	C1-C2-C3-O4 108°; C2-C3-O4-C5 -97°; C3-O4-C5-O6 3°; O4-C5-C7-Br8 84°; C2-C3-O9-C10 168°	0.00
2	C1-C2-C3-O4 -122°; C2-C3-O4-C5 -85°; C3-O4-C5-O6 5°; O4-C5-C7-Br8 83°; C2-C3-O9-C10 165°	0.55
3	C1-C2-C3-O4 12°; C2-C3-O4-C5 -112°; C3-O4-C5-O6 5°; O4-C5-C7-Br8 -172°; C2-C3-O9-C10 169°	1.48
4	C1-C2-C3-O4 131°; C2-C3-O4-C5 -160°; C3-O4-C5-O6 2°; O4-C5-C7-Br8 -79°; C2-C3-O9-C10 93°	1.89
5	C1-C2-C3-O4 118°; C2-C3-O4-C5 -162°; C3-O4-C5-O6 7°; O4-C5-C7-Br8 -169°; C2-C3-O9-C10 93°	2.78

## C=C[C@@H](OC(=O)CBr)c1ccc(C(F)(F)F)cc1

conformer	shape	ΔE (kcal/mol)
1	C1-C2-C3-O4 -1°; C2-C3-O4-C5 -162°; C3-O4-C5-O6 7°; O4-C5-C7-Br8 80°; C2-C3-C9-C10 -61°	0.00
2	C1-C2-C3-O4 113°; C2-C3-O4-C5 -90°; C3-O4-C5-O6 2°; O4-C5-C7-Br8 74°; C2-C3-C9-C10 -143°	0.36
3	C1-C2-C3-O4 0°; C2-C3-O4-C5 -103°; C3-O4-C5-O6 -3°; O4-C5-C7-Br8 -82°; C2-C3-C9-C10 127°	0.67
4	C1-C2-C3-O4 123°; C2-C3-O4-C5 -158°; C3-O4-C5-O6 -1°; O4-C5-C7-Br8 -74°; C2-C3-C9-C10 -68°	0.83
5	C1-C2-C3-O4 0°; C2-C3-O4-C5 -158°; C3-O4-C5-O6 4°; O4-C5-C7-Br8 -172°; C2-C3-C9-C10 128°	0.94